Geometry (calculated, isolated molecules, Å, at the energy minimum)

**NC(=O)N1CC[C@H](N)C1, C5H11N3O**

20
NC(=O)N1CC[C@H](N)C1 C5H11N3O
H -0.02 1.30 -1.69
N 2.08 1.14 1.79
O 2.53 1.49 -0.42
H -2.40 -0.76 0.62
C -1.10 -0.50 -1.13
H -0.54 0.78 1.89
C -0.42 0.05 1.10
H -1.79 -0.26 -1.95
C 0.17 0.32 -1.24
H -0.27 -2.21 -1.89
N -0.76 -1.92 -1.06
C 1.79 1.04 0.44
C -1.67 -0.06 0.22
H 0.94 -0.17 -1.83
H -2.14 0.92 0.12
H 3.04 1.37 1.95
H -0.17 -0.92 1.54
N 0.60 0.47 0.15
H -1.60 -2.48 -1.00
H 1.73 0.41 2.39

Rotational constants (GHz): 3.267, 1.137, 0.975

**NC(=O)N1CC[C@H](S)C1, C5H10N2OS**

19
NC(=O)N1CC[C@H](S)C1 C5H10N2OS
H 1.88 -0.76 1.10
O -2.72 -0.06 1.23
C 1.21 -1.29 0.41
C -1.91 0.56 0.56
H 1.56 -2.32 0.32
C 0.29 0.64 -0.65
H -0.86 -1.97 0.47
H -0.34 -1.19 1.96
H 3.24 0.55 -0.58
H -0.23 0.99 -1.54
H 0.72 -1.19 -1.68
H -3.09 2.15 0.28
H -1.50 2.42 -0.22
N -0.64 0.12 0.34
C 1.19 -0.56 -0.93
H 0.88 1.47 -0.25
C -0.23 -1.18 0.88
N -2.24 1.75 -0.08
S 2.80 -0.14 -1.64

Rotational constants (GHz): 3.338, 0.740, 0.624

**N[C@H]1CCN(c2ccccc2)C1, C10H14N2**

26
N[C@H]1CCN(c2ccccc2)C1 C10H14N2
H 1.46 -1.86 0.32
H -1.10 1.65 -1.55
C 0.52 -1.40 0.64
H 0.69 -0.93 1.61
N 0.06 -0.42 -0.34
C 1.49 3.52 -0.40
C -1.23 -0.79 -0.90
C -1.29 -2.29 -0.64
H -0.72 -2.82 -1.39
H -2.31 -2.67 1.82
H -1.26 -0.56 -1.97
N -1.55 -2.02 1.76
C 1.70 1.22 0.32
H -2.31 -2.67 -0.63
H 2.27 0.47 0.86
H -0.20 -3.43 0.87
H -0.24 3.94 -1.60
H 3.09 2.77 0.81
C 2.18 2.53 0.29
H 1.86 4.53 -0.43
C 0.31 3.18 -1.06
C -0.17 1.88 -1.04
C 0.52 0.87 -0.34
H -2.05 -0.27 -0.40
C -0.61 -2.42 0.72
H -1.10 -2.01 2.67

Rotational constants (GHz): 2.414, 0.541, 0.486

**NC[C@H]1CCN(C(=O)O)C1, C6H12N2O2**

22
NC[C@H]1CCN(C(=O)O)C1 C6H12N2O2
H -1.27 0.57 1.11
C 0.05 -1.30 -0.38
H -1.35 -0.40 -1.77
O 1.90 -2.49 1.37
H 2.25 1.08 -0.29
C 1.24 0.80 -0.00
H 0.42 -1.91 -1.20
H -3.20 1.19 -1.00
H -0.21 1.95 -1.17
C 1.97 -1.30 1.12
H -2.43 -0.57 0.45
H 0.96 1.39 0.87
H -0.47 -1.95 0.32
O 2.91 -0.49 1.68
H -3.16 1.80 0.50
C -0.80 -0.13 -0.87
N 1.16 -0.63 0.30
N -2.58 1.45 -0.25
H 3.43 -1.08 2.24
H 0.73 0.76 -2.09
C -1.81 0.29 0.20
C 0.24 0.96 -1.14

Rotational constants (GHz): 2.835, 0.765, 0.706

**NC[C@H]1CCN(C2CC2)C1, C8H16N2**

26
NC[C@H]1CCN(C2CC2)C1 C8H16N2
N -0.20 -0.31 -0.71
N 1.35 1.42 3.15
H 1.70 1.02 4.00
H 2.15 1.65 2.58
H -1.92 0.61 0.11
C -1.00 0.10 0.44
C -1.16 -2.43 -1.62
C 0.98 1.49 0.17
H -1.29 -0.77 1.03
H 1.24 0.69 -1.87
H -1.80 -0.37 -2.14
C -0.10 1.09 1.20
H -0.31 0.18 3.13
H 1.14 2.56 0.12
H 1.02 -0.46 2.16
H 1.92 1.00 0.41
C -0.24 -1.86 -2.67
H -0.67 1.96 1.51
H -0.70 -2.91 -0.77
H -2.10 -2.85 -1.94
C 0.50 0.46 2.45
C -0.97 -0.95 -1.73
H 0.82 -1.97 -2.51
C 0.46 0.92 -1.15
H -0.56 -1.89 -3.70
H -0.26 1.61 -1.62

Rotational constants (GHz): 3.175, 0.688, 0.630

**NC[C@H]1CCN([N+](=O)[O-])C1, C5H11N3O2**

21
NC[C@H]1CCN([N+](=O)[O-])C1 C5H11N3O2
C 0.57 -1.26 1.49
N 1.07 -2.57 1.10
H 1.46 -0.26 -0.18
N -0.72 2.74 -0.98
H -0.43 -1.39 1.90
H -0.71 1.04 1.48
H 1.02 -3.22 1.87
C -0.03 1.05 0.62
N -0.77 1.44 -0.59
H -0.11 -1.66 -1.39
C 0.47 -0.36 0.28
H 1.17 -0.77 2.26
H -1.71 0.41 -2.15
H -1.43 -1.18 -0.33
H 0.03 0.60 -2.35
C -0.77 0.41 -1.62
O -1.01 2.97 -2.15
H 0.76 1.76 0.82
C -0.50 -0.84 -0.80
O -0.43 3.57 -0.13
H 2.05 -2.51 0.83

Rotational constants (GHz): 3.594, 0.708, 0.614